Bond lengths and angles of CC(C)(C)[C@@H]1C[C@@H]1CO (computed, isolated molecules, atoms numbered as in the SMILES, hydrogens last)

bond: length (Å)
- C1-C2: 1.529
- C2-C3: 1.530
- C2-C4: 1.527
- C2-C5: 1.523
- C5-C6: 1.501
- C6-C7: 1.511
- C7-C8: 1.502
- C8-O9: 1.424
- C7-C5: 1.509
- C1-H10: 1.089
- C1-H11: 1.092
- C1-H12: 1.091
- C3-H13: 1.091
- C3-H14: 1.091
- C3-H15: 1.091
- C4-H16: 1.091
- C4-H17: 1.091
- C4-H18: 1.088
- C5-H19: 1.085
- C6-H20: 1.082
- C6-H21: 1.079
- C7-H22: 1.084
- C8-H23: 1.094
- C8-H24: 1.086
- O9-H25: 0.959

angle: value (degrees)
- C1-C2-C3: 109.3
- C1-C2-C4: 108.6
- C1-C2-C5: 108.3
- C3-C2-C4: 108.6
- C3-C2-C5: 106.8
- C4-C2-C5: 115.1
- C2-C5-C6: 125.0
- C2-C5-C7: 129.1
- C6-C5-C7: 60.2
- C5-C6-C7: 60.1
- C6-C7-C8: 119.3
- C6-C7-C5: 59.6
- C8-C7-C5: 125.2
- C7-C8-O9: 113.8